Reaction thermochemistry (computed, isolated molecules, 298.15 K, from a machine-learned potential, ±0.8 kcal/mol)

reaction                                                                       type                                             ΔH (kcal/mol)  Gibbs energy of reaction (kcal/mol)
CCc1cccc(C(F)(F)F)c1-c1ccccc1 + ClCl = CCc1ccc(Cl)c(C(F)(F)F)c1-c1ccccc1 + Cl  chlorination of the aromatic ring                -22.8          -21.9
CCc1cccc(C(N)=O)c1C(N)=O + C = CCc1cccc(C(N)=O)c1C + NC=O                      exchange of groups with methane                  9.3            6.7
CCc1cccc(C(N)=O)c1S + O[N+](=O)[O-] = CCc1cc([N+](=O)[O-])cc(C(N)=O)c1S + O    nitration of the aromatic ring with nitric acid  -30.7          -29.3